**Conformers, computed (isolated molecules, atoms numbered as in the SMILES, hydrogens last, ±0.4 kJ/mol)**

CCN[C@H]1CC[C@H]1N(C(=O)[C@@H](NC(C)=O)C(=O)OC)[C@H](O)CO

| conformer | shape | ΔE (kJ/mol) |
| --- | --- | --- |
| 1 | C1-C2-N3-C4 -179°; C2-N3-C4-C5 84°; C6-C7-N8-C9 47°; C7-N8-C9-O10 -5°; N8-C9-C11-N12 151°; hydrogen bond N3-H···O10 2.21 Å | 0.0 |
| 2 | C1-C2-N3-C4 67°; C2-N3-C4-C5 81°; C6-C7-N8-C9 -141°; C7-N8-C9-O10 -176°; N8-C9-C11-N12 166°; hydrogen bond N3-H···O23 2.25 Å; hydrogen bond O23-H···O10 2.24 Å | 3.1 |
| 3 | C1-C2-N3-C4 177°; C2-N3-C4-C5 81°; C6-C7-N8-C9 -138°; C7-N8-C9-O10 171°; N8-C9-C11-N12 -58°; hydrogen bond O21-H···O23 2.00 Å; hydrogen bond O23-H···O10 1.82 Å | 15.0 |
| 4 | C1-C2-N3-C4 -175°; C2-N3-C4-C5 81°; C6-C7-N8-C9 -151°; C7-N8-C9-O10 -178°; N8-C9-C11-N12 170° | 16.6 |
| 5 | C1-C2-N3-C4 176°; C2-N3-C4-C5 179°; C6-C7-N8-C9 49°; C7-N8-C9-O10 0°; N8-C9-C11-N12 165°; hydrogen bond N3-H···O10 2.22 Å; hydrogen bond O21-H···O17 1.99 Å | 22.5 |

CCN[C@H]1CC[C@H]1N(C(=O)[C@@H](NC(C)=O)C(=O)OC)[C@@H](O)CO

| conformer | shape | ΔE (kJ/mol) |
| --- | --- | --- |
| 1 | C1-C2-N3-C4 179°; C2-N3-C4-C5 70°; C6-C7-N8-C9 -175°; C7-N8-C9-O10 -9°; N8-C9-C11-N12 166°; hydrogen bond O21-H···O17 2.05 Å; hydrogen bond O23-H···N3 1.85 Å | 0.0 |
| 2 | C1-C2-N3-C4 176°; C2-N3-C4-C5 83°; C6-C7-N8-C9 -144°; C7-N8-C9-O10 -179°; N8-C9-C11-N12 165°; hydrogen bond O21-H···O10 1.90 Å | 34.6 |
| 3 | C1-C2-N3-C4 175°; C2-N3-C4-C5 84°; C6-C7-N8-C9 -148°; C7-N8-C9-O10 -179°; N8-C9-C11-N12 166°; hydrogen bond O21-H···O10 1.89 Å | 36.3 |
| 4 | C1-C2-N3-C4 -76°; C2-N3-C4-C5 81°; C6-C7-N8-C9 -171°; C7-N8-C9-O10 1°; N8-C9-C11-N12 142°; hydrogen bond O21-H···N3 2.01 Å | 40.9 |
| 5 | C1-C2-N3-C4 -61°; C2-N3-C4-C5 91°; C6-C7-N8-C9 53°; C7-N8-C9-O10 -3°; N8-C9-C11-N12 75°; hydrogen bond N3-H···O10 2.16 Å; hydrogen bond O21-H···O23 2.15 Å | 47.7 |